Calculated effects of one substituent (gas phase, 298.15 K, ±0.4 to 0.9 kcal/mol)

Addition of hydrogen cyanide to the carbonyl group with C#N:

substituent: molecule | product | reaction enthalpy (kcal/mol)
- H: O=CCc1ccco1 | N#CC(O)Cc1ccco1 | -14.8
- allyl: C=CCC(=O)Cc1ccco1 | C=CCC(O)(C#N)Cc1ccco1 | -12.9
- benzyl: O=C(Cc1ccccc1)Cc1ccco1 | N#CC(O)(Cc1ccccc1)Cc1ccco1 | -12.3
- methyl: 2-(2-oxopropyl)furan (CC(=O)Cc1ccco1) | CC(O)(C#N)Cc1ccco1 | -12.2
- hydroxymethyl: O=C(CO)Cc1ccco1 | N#CC(O)(CO)Cc1ccco1 | -12.0
- vinyl: C=CC(=O)Cc1ccco1 | C=CC(O)(C#N)Cc1ccco1 | -10.4
- 4-(trifluoromethyl)phenyl: O=C(Cc1ccco1)c1ccc(C(F)(F)F)cc1 | N#CC(O)(Cc1ccco1)c1ccc(C(F)(F)F)cc1 | -10.1

Bond dissociation enthalpy:

substituent: molecule | product | bond dissociation enthalpy (kcal/mol)
- dimethylamino: CCC[SiH2]N(C)C | CCC[SiH]N(C)C + [H] | 90.8
- 4-(trifluoromethyl)phenyl: CCC[SiH2]c1ccc(C(F)(F)F)cc1 | CCC[SiH]c1ccc(C(F)(F)F)cc1 + [H] | 91.2
- 2-oxopropyl: CCC[SiH2]CC(C)=O | CCC[SiH]CC(C)=O + [H] | 92.1
- H: CCC[SiH3] | CCC[SiH2] + [H] | 92.5
- nitro: CCC[SiH2][N+](=O)[O-] | CCC[SiH][N+](=O)[O-] + [H] | 93.3
- trifluoromethoxy: CCC[SiH2]OC(F)(F)F | CCC[SiH]OC(F)(F)F + [H] | 94.5

- dimethylamino: CN(C)c1ccc(C(C)(C)C)s1 | CN(C)c1c[c]c(C(C)(C)C)s1 + [H] | 114.1
- amino: CC(C)(C)c1ccc(N)s1 | CC(C)(C)c1[c]cc(N)s1 + [H] | 114.2
- isopropyl: CC(C)c1ccc(C(C)(C)C)s1 | CC(C)c1c[c]c(C(C)(C)C)s1 + [H] | 114.5
- methyl: Cc1ccc(C(C)(C)C)s1 | Cc1c[c]c(C(C)(C)C)s1 + [H] | 114.5
- mercapto: CC(C)(C)c1ccc(S)s1 | CC(C)(C)c1[c]cc(S)s1 + [H] | 114.5
- bromo: CC(C)(C)c1ccc(Br)s1 | CC(C)(C)c1[c]cc(Br)s1 + [H] | 114.5
- H: 2-tert-butylthiophene (CC(C)(C)c1cccs1) | CC(C)(C)c1[c]ccs1 + [H] | 114.7
- 4-chlorophenyl: CC(C)(C)c1ccc(-c2ccc(Cl)cc2)s1 | CC(C)(C)c1[c]cc(-c2ccc(Cl)cc2)s1 + [H] | 114.7
- carbamoyl: CC(C)(C)c1ccc(C(N)=O)s1 | CC(C)(C)c1[c]cc(C(N)=O)s1 + [H] | 114.8
- methoxycarbonyl: COC(=O)c1ccc(C(C)(C)C)s1 | COC(=O)c1c[c]c(C(C)(C)C)s1 + [H] | 115.1